Geometry and vibrations (calculated, isolated molecules, Å, at the energy minimum)

[SiH3]/N=C\C=C/Oc1ccccc1, C9H11NOSi

23
[SiH3]/N=C\C=C/Oc1ccccc1
H 0.366 0.429 2.790
C -1.380 -0.831 -2.357
H -2.359 -0.941 -4.253
C -0.296 0.133 0.850
H -1.454 -1.886 -2.139
C -0.646 1.371 -1.672
H 1.425 0.060 4.837
H 3.776 -0.292 4.553
C 1.546 -1.168 1.842
O -0.261 -0.587 -0.299
C -0.771 0.009 -1.433
C 0.508 -0.143 1.885
C -1.162 1.898 -2.853
H -2.172 1.488 -4.700
H -1.047 0.913 0.887
C -1.882 -0.293 -3.533
H 1.648 -1.680 0.884
H 2.360 -2.092 5.301
H -0.137 2.007 -0.962
N 2.330 -1.503 2.789
H -1.066 2.957 -3.045
C -1.779 1.073 -3.784
Si 2.452 -0.923 4.412

Frequencies (harmonic, cm-1): 24, 46, 53, 79, 111, 150, 169, 267, 309, 389, 419, 444, 482, 516, 550, 622, 673, 704, 728, 730, 765, 770, 804, 841, 864, 916, 955, 960, 972, 983, 984, 991, 1003, 1017, 1037, 1050, 1099, 1167, 1174, 1188, 1253, 1284, 1324, 1353, 1390, 1452, 1492, 1530, 1642, 1645, 1677, 1699, 2200, 2264, 2270, 3073, 3171, 3188, 3195, 3204, 3211, 3212, 3217
Zero-point energy: 460 kJ/mol
Entropy at 298.15 K (vibrations below 60 cm^-1 counted as 60): 461.7 J/(mol K)
Rotational constants (GHz): 3.635, 0.260, 0.249

O=CNC(=O)Nc1ccc(C(F)(F)F)cc1, C9H7F3N2O2

23
O=CNC(=O)Nc1ccc(C(F)(F)F)cc1
C -1.729 0.425 1.404
C 2.030 0.076 -1.667
C -0.946 -1.801 0.935
H 3.550 0.490 -2.942
F -3.214 -0.675 3.471
F -4.029 -1.741 1.792
H -2.405 1.092 1.919
F -2.538 -2.674 3.027
C -0.761 0.937 0.560
H 1.061 1.705 -1.008
C 0.123 0.082 -0.104
N 1.073 0.693 -0.935
H -0.681 2.006 0.414
C 0.030 -1.297 0.084
C -1.822 -0.950 1.596
C 2.795 2.331 -2.483
N 2.844 0.970 -2.407
O 2.005 3.043 -1.897
H 0.711 -1.958 -0.423
H -1.015 -2.868 1.088
O 2.250 -1.112 -1.749
C -2.897 -1.510 2.474
H 3.565 2.736 -3.149

Frequencies (harmonic, cm-1): 8, 38, 42, 94, 116, 120, 169, 214, 234, 288, 303, 365, 409, 416, 421, 425, 518, 555, 585, 601, 636, 642, 676, 740, 751, 769, 770, 825, 842, 869, 909, 972, 984, 997, 1034, 1037, 1093, 1138, 1160, 1175, 1204, 1207, 1263, 1286, 1345, 1349, 1360, 1432, 1448, 1492, 1564, 1608, 1657, 1670, 1762, 1799, 3039, 3182, 3209, 3214, 3258, 3462, 3629
Zero-point energy: 421 kJ/mol
Entropy at 298.15 K (vibrations below 60 cm^-1 counted as 60): 493.9 J/(mol K)
Rotational constants (GHz): 1.569, 0.207, 0.189

CS[C@@]1(F)C[C@H](S(C)(=O)=O)N[C@@H]1C(N)=O, C7H13FN2O3S2

28
CS[C@@]1(F)C[C@H](S(C)(=O)=O)N[C@@H]1C(N)=O
O 2.637 2.624 -0.585
H -2.501 -2.773 2.596
H -0.718 2.418 0.386
C -0.430 -0.547 -2.206
H -1.820 -1.989 -1.782
C 0.071 2.670 -0.311
O 1.702 2.629 1.725
N -1.493 -1.336 -2.475
H 0.666 -2.070 -1.191
H -2.604 -1.088 2.051
H 1.278 -1.187 1.741
F -1.277 0.120 0.202
S 1.635 2.202 0.354
C -0.292 -0.866 0.318
H 0.348 0.287 2.054
C -1.929 -1.912 2.262
C 0.772 -0.344 1.276
H 1.806 0.382 -1.698
N 1.660 -0.241 -0.914
C 0.437 -1.011 -1.031
H -2.148 -1.001 -3.159
H 0.152 3.749 -0.431
C 1.763 0.395 0.379
S -1.076 -2.421 0.760
H -0.070 2.191 -1.277
H -1.217 -1.635 3.035
O -0.130 0.432 -2.861
H 2.779 0.323 0.781

Frequencies (harmonic, cm-1): 47, 58, 75, 79, 96, 125, 160, 174, 188, 198, 239, 249, 265, 295, 307, 332, 369, 403, 430, 434, 443, 481, 506, 522, 558, 600, 637, 652, 697, 738, 781, 824, 844, 912, 920, 968, 982, 983, 988, 1005, 1027, 1075, 1098, 1131, 1158, 1167, 1218, 1236, 1274, 1300, 1324, 1336, 1356, 1360, 1365, 1368, 1400, 1459, 1462, 1472, 1476, 1483, 1493, 1641, 1772, 3010, 3036, 3059, 3062, 3085, 3143, 3153, 3162, 3165, 3197, 3536, 3565, 3703
Zero-point energy: 568 kJ/mol
Entropy at 298.15 K (vibrations below 60 cm^-1 counted as 60): 535.4 J/(mol K)
Rotational constants (GHz): 0.754, 0.393, 0.310

CS[C@@]1(F)C[C@H](S(C)(=O)=O)N[C@H]1C(N)=O, C7H13FN2O3S2

28
CS[C@@]1(F)C[C@H](S(C)(=O)=O)N[C@H]1C(N)=O
H -1.054 4.327 0.146
H 0.320 1.375 -1.370
S 0.032 1.018 2.258
C -0.226 -1.185 -0.260
C 1.384 0.401 3.279
O 0.811 -1.373 -2.666
H 1.475 -0.680 3.224
N -1.047 -0.052 -0.656
C -0.264 1.150 -0.472
C 1.107 -0.640 0.281
C -1.450 -2.612 -2.335
H -1.895 0.029 -0.107
H 2.317 0.880 2.996
H -1.967 -1.693 -2.592
H 0.441 3.590 -0.292
N -0.560 3.538 -0.231
H -0.735 -1.836 0.449
O -2.324 2.172 0.183
H 1.138 0.682 4.300
O 0.781 -3.396 -1.224
H 1.860 -0.621 -0.508
H -1.991 -3.187 -1.589
H -1.266 -3.218 -3.219
S 0.143 -2.202 -1.702
C -1.162 2.329 -0.136
C 0.761 0.802 0.626
F 1.881 1.618 0.500
H 1.488 -1.219 1.115

Frequencies (harmonic, cm-1): 24, 52, 69, 76, 91, 114, 128, 158, 175, 190, 224, 238, 260, 263, 317, 342, 372, 390, 401, 433, 452, 506, 524, 563, 586, 615, 646, 660, 733, 745, 757, 794, 805, 927, 958, 970, 976, 979, 982, 991, 1034, 1095, 1102, 1128, 1153, 1175, 1209, 1212, 1264, 1291, 1314, 1337, 1342, 1346, 1361, 1370, 1405, 1457, 1468, 1477, 1483, 1491, 1496, 1639, 1775, 3043, 3057, 3064, 3070, 3093, 3150, 3158, 3161, 3168, 3185, 3523, 3587, 3719
Zero-point energy: 568 kJ/mol
Entropy at 298.15 K (vibrations below 60 cm^-1 counted as 60): 542.5 J/(mol K)
Rotational constants (GHz): 0.758, 0.345, 0.289